**Dissociation curves of COCN(C)C and acetone (CC(C)=O), N···C (computed, gas phase, molecules kept rigid in the shapes that they have in contact, zero with the same shapes far apart, ±0.1 kcal/mol)**

| distance (Å) | energy (kcal/mol) |
| --- | --- |
| 2.68 | -2.8 |
| 2.88 | -5.0 |
| 3.08 | -5.5 |
| 3.28 | -5.2 |
| 3.48 | -4.5 |
| 3.78 | -3.5 |
| 4.08 | -2.6 |
| 4.58 | -1.6 |
| 5.08 | -1.0 |
| 6.08 | -0.4 |
| 7.08 | -0.2 |
| 9.08 | -0.1 |